## Calculated reaction enthalpies from bond strengths (isolated molecules, 298.15 K, bond dissociation enthalpies in kcal/mol, ±0.5 kcal/mol)

Nc1ccc(CCCO)cc1 + hydrogen chloride, Cl -> Nc1ccc(CCCl)cc1 + methanol, CO: ΔH 8.6 kcal/mol
  broken: C-C in Nc1ccc(CCCO)cc1 87.4, Cl-H in hydrogen chloride, Cl 103.0
  formed: C-Cl in Nc1ccc(CCCl)cc1 85.8, C-H in methanol, CO 96.0